Enthalpies of homolysis, calculated (isolated molecules, 298.15 K, machine-learned potential, ±0.5 kcal/mol)

CSc1ncc(C(C)=O)cn1

bond	radicals formed	enthalpy of homolysis (kcal/mol)
C-S	methyl radical, [CH3] + CC(=O)c1cnc([S])nc1	77.6
C-S	C[S] + CC(=O)c1cn[c]nc1	87.8
C-C	CSc1nc[c]cn1 + acetyl radical, C[C]=O	99.7
C-C	CSc1ncc([C]=O)cn1 + methyl radical, [CH3]	85.6
C-H	[CH2]Sc1ncc(C(C)=O)cn1 + hydrogen atom, [H]	95.2
C-H	CSc1n[c]c(C(C)=O)cn1 + hydrogen atom, [H]	105.4
C-H	[CH2]C(=O)c1cnc(SC)nc1 + hydrogen atom, [H]	96.7

Cc1ccc(C(F)F)cc1

bond	radicals formed	enthalpy of homolysis (kcal/mol)
C-C	methyl radical, [CH3] + FC(F)c1cc[c]cc1	103.5
C-C	Cc1cc[c]cc1 + F[CH]F	106.3
C-F	Cc1ccc([CH]F)cc1 + fluorine atom, [F]	107.9
C-H	[CH2]c1ccc(C(F)F)cc1 + hydrogen atom, [H]	89.7
C-H	Cc1[c]cc(C(F)F)cc1 + hydrogen atom, [H]	112.9
C-H	Cc1c[c]c(C(F)F)cc1 + hydrogen atom, [H]	112.9
C-H	Cc1ccc([C](F)F)cc1 + hydrogen atom, [H]	93.9

CP(C)C1C=CC(CC(=O)O)C=C1

bond	radicals formed	enthalpy of homolysis (kcal/mol)
C-P	methyl radical, [CH3] + C[P]C1C=CC(CC(=O)O)C=C1	74.1
C-P	C[P]C + O=C(O)CC1C=C[CH]C=C1	49.7
C-C	CP(C)C1C=C[CH]C=C1 + [CH2]C(=O)O	60.5
C-C	[CH2]C1C=CC(P(C)C)C=C1 + O=[C]O	93.9
C-O	CP(C)C1C=CC(C[C]=O)C=C1 + hydroxyl radical, [OH]	109.3
C-H	[CH2]P(C)C1C=CC(CC(=O)O)C=C1 + hydrogen atom, [H]	97.0
C-H	CP(C)[C]1C=CC(CC(=O)O)C=C1 + hydrogen atom, [H]	75.9
C-H	CP(C)C1[C]=CC(CC(=O)O)C=C1 + hydrogen atom, [H]	109.3
C-H	CP(C)C1C=[C]C(CC(=O)O)C=C1 + hydrogen atom, [H]	109.7
C-H	CP(C)C1C=C[C](CC(=O)O)C=C1 + hydrogen atom, [H]	74.1
C-H	CP(C)C1C=CC([CH]C(=O)O)C=C1 + hydrogen atom, [H]	94.6
O-H	CP(C)C1C=CC(CC([O])=O)C=C1 + hydrogen atom, [H]	109.8

CC(=O)CC(O)P(C)C

bond	radicals formed	enthalpy of homolysis (kcal/mol)
C-C	methyl radical, [CH3] + CP(C)C(O)C[C]=O	85.8
C-C	acetyl radical, C[C]=O + [CH2]C(O)P(C)C	85.4
C-C	[CH2]C(C)=O + CP(C)[CH]O	79.5
C-O	CC(=O)C[CH]P(C)C + hydroxyl radical, [OH]	92.1
C-P	CC(=O)C[CH]O + C[P]C	67.3
C-P	C[P]C(O)CC(C)=O + methyl radical, [CH3]	75.5
C-H	[CH2]C(=O)CC(O)P(C)C + hydrogen atom, [H]	96.4
C-H	CC(=O)[CH]C(O)P(C)C + hydrogen atom, [H]	90.8
C-H	CC(=O)C[C](O)P(C)C + hydrogen atom, [H]	90.3
O-H	CC(=O)CC([O])P(C)C + hydrogen atom, [H]	99.0
C-H	[CH2]P(C)C(O)CC(C)=O + hydrogen atom, [H]	98.7